**Reaction energies, computed (gas phase, 298.15 K, from a machine-learned potential, ±3 kJ/mol)**

reaction: type, ΔH (kJ/mol)
FC(F)(F)c1ccc(N2C=CNC=C2)cc1 + O (water) → OC1CN(c2ccc(C(F)(F)F)cc2)C=CN1: addition of water to the C=C bond, -58.9
FC(F)(F)c1ccc(N2C=CNC=C2)cc1 + Br (hydrogen bromide) → FC(F)(F)c1ccc(N2C=CNCC2Br)cc1: addition of hydrogen bromide to the C=C bond, -75.3
FC(F)N1C=CNC=C1 + Br (hydrogen bromide) → FC(F)N1C=CNCC1Br: addition of hydrogen bromide to the C=C bond, -72.3
FC(F)N1C=CNC=C1 + O (water) → OC1CN(C(F)F)C=CN1: addition of water to the C=C bond, -64.9
N#CCN1C=CNC=C1 + O (water) → N#CCN1C=CNCC1O: addition of water to the C=C bond, -60.9
N#CCN1C=CNC=C1 + BrBr (bromine) → N#CCN1C=CNC(Br)C1Br: addition of bromine to the C=C bond, -140.1
NC(=O)N1C=CNC=C1 + [H][H] (hydrogen) → NC(=O)N1C=CNCC1: hydrogenation of the C=C bond, -111.5
NC(=O)N1C=CNC=C1 + Cl (hydrogen chloride) → NC(=O)N1C=CNCC1Cl: addition of hydrogen chloride to the C=C bond, -58.9
Nc1ccc(N2C=CNC=C2)cc1 + ClCl (chlorine) → Nc1ccc(N2C=CNC=C2)c(Cl)c1 + Cl (hydrogen chloride): chlorination of the aromatic ring, -119.0
Nc1ccc(N2C=CNC=C2)cc1 + BrBr (bromine) → Nc1ccc(N2C=CNC(Br)C2Br)cc1: addition of bromine to the C=C bond, -154.2
O=C(O)CN1C=CNC=C1 + C (methane) → CC(=O)O (acetic acid) + CN1C=CNC=C1: exchange of groups with methane, 4.3
O=C(O)CN1C=CNC=C1 → CN1C=CNC=C1 + O=C=O (carbon dioxide): loss of carbon dioxide, -33.7
O=C(O)N1C=CNC=C1 + Br (hydrogen bromide) → O=C(O)N1C=CNCC1Br: addition of hydrogen bromide to the C=C bond, -60.1
O=C(O)N1C=CNC=C1 + O (water) → O=C(O)N1C=CNCC1O: addition of water to the C=C bond, -53.2